Bond strengths (calculated, isolated molecules, 298.15 K, ±1.9 kJ/mol):

Cc1ccc(C=O)nc1

| bond | radicals formed | bond dissociation enthalpy (kJ/mol) |
| --- | --- | --- |
| C-H | Cc1c[c]c(C=O)nc1 + hydrogen atom, [H] | 480 |
| C-H | Cc1[c]cc(C=O)nc1 + hydrogen atom, [H] | 469 |
| C-H | Cc1[c]nc(C=O)cc1 + hydrogen atom, [H] | 450 |
| C-C | methyl radical, [CH3] + O=Cc1cc[c]cn1 | 438 |
| C-C | Cc1cc[c]nc1 + formyl radical, [CH]=O | 396 |
| C-H | Cc1ccc([C]=O)nc1 + hydrogen atom, [H] | 390 |
| C-H | [CH2]c1ccc(C=O)nc1 + hydrogen atom, [H] | 373 |

Cc1ccc(F)nc1

| bond | radicals formed | bond dissociation enthalpy (kJ/mol) |
| --- | --- | --- |
| C-F | Cc1cc[c]nc1 + fluorine atom, [F] | 529 |
| C-H | Cc1c[c]c(F)nc1 + hydrogen atom, [H] | 481 |
| C-H | Cc1[c]cc(F)nc1 + hydrogen atom, [H] | 471 |
| C-H | Cc1[c]nc(F)cc1 + hydrogen atom, [H] | 454 |
| C-C | methyl radical, [CH3] + Fc1cc[c]cn1 | 441 |
| C-H | [CH2]c1ccc(F)nc1 + hydrogen atom, [H] | 378 |

Cc1ccc(S)nc1

| bond | radicals formed | bond dissociation enthalpy (kJ/mol) |
| --- | --- | --- |
| C-H | Cc1c[c]c(S)nc1 + hydrogen atom, [H] | 474 |
| C-H | Cc1[c]cc(S)nc1 + hydrogen atom, [H] | 468 |
| C-H | Cc1[c]nc(S)cc1 + hydrogen atom, [H] | 450 |
| C-C | methyl radical, [CH3] + Sc1cc[c]cn1 | 438 |
| C-H | [CH2]c1ccc(S)nc1 + hydrogen atom, [H] | 374 |
| S-H | Cc1ccc([S])nc1 + hydrogen atom, [H] | 357 |
| C-S | Cc1cc[c]nc1 + sulfanyl radical, [SH] | 356 |

Fc1ccc(Br)cn1

| bond | radicals formed | bond dissociation enthalpy (kJ/mol) |
| --- | --- | --- |
| C-F | fluorine atom, [F] + Brc1cc[c]nc1 | 528 |
| C-H | Fc1[c]cc(Br)cn1 + hydrogen atom, [H] | 481 |
| C-H | Fc1c[c]c(Br)cn1 + hydrogen atom, [H] | 478 |
| C-H | Fc1ccc(Br)[c]n1 + hydrogen atom, [H] | 460 |
| C-Br | Fc1cc[c]cn1 + bromine atom, [Br] | 344 |